# Computed bond strengths (isolated molecules, 298.15 K, ±0.02 eV)

## NC(=O)C(N)C(=O)OCC1CC1

bond: radicals formed, bond dissociation enthalpy (eV)
C-C: N[C]=O + N[CH]C(=O)OCC1CC1, 2.982
C-H: N[C](C(N)=O)C(=O)OCC1CC1 + hydrogen atom ([H]), 3.080
C-C: N[CH]C(N)=O + O=[C]OCC1CC1, 3.252
C-N: NC(=O)[CH]C(=O)OCC1CC1 + amino radical ([NH2]), 3.420
C-O: NC(=O)C(N)C([O])=O + [CH2]C1CC1, 3.844
C-H: NC(=O)C(N)C(=O)O[CH]C1CC1 + hydrogen atom ([H]), 4.167
C-C: [CH2]OC(=O)C(N)C(N)=O + [CH]1CC1, 4.326
C-N: amino radical ([NH2]) + NC([C]=O)C(=O)OCC1CC1, 4.383
C-O: NC(=O)C(N)[C]=O + [O]CC1CC1, 4.391
N-H: [NH]C(C(N)=O)C(=O)OCC1CC1 + hydrogen atom ([H]), 4.419
C-H: NC(=O)C(N)C(=O)OC[C]1CC1 + hydrogen atom ([H]), 4.640
C-H: NC(=O)C(N)C(=O)OCC1[CH]C1 + hydrogen atom ([H]), 4.723
N-H: [NH]C(=O)C(N)C(=O)OCC1CC1 + hydrogen atom ([H]), 4.990

## NC(=O)C(N)C(=O)OCC=O

C-C: N[C]=O + N[CH]C(=O)OCC=O, 2.984
C-H: N[C](C(N)=O)C(=O)OCC=O + hydrogen atom ([H]), 3.130
C-C: N[CH]C(N)=O + O=[C]OCC=O, 3.383
C-N: NC(=O)[CH]C(=O)OCC=O + amino radical ([NH2]), 3.481
C-O: NC(=O)C(N)C([O])=O + [CH2]C=O, 3.573
C-C: [CH2]OC(=O)C(N)C(N)=O + formyl radical ([CH]=O), 3.582
C-H: NC(=O)C(N)C(=O)O[CH]C=O + hydrogen atom ([H]), 3.916
C-H: NC(=O)C(N)C(=O)OC[C]=O + hydrogen atom ([H]), 3.919
C-O: NC(=O)C(N)[C]=O + [O]CC=O, 4.431
N-H: [NH]C(C(N)=O)C(=O)OCC=O + hydrogen atom ([H]), 4.447
C-N: amino radical ([NH2]) + NC([C]=O)C(=O)OCC=O, 4.465
N-H: [NH]C(=O)C(N)C(=O)OCC=O + hydrogen atom ([H]), 4.935

## NC(=O)C(N)C(=O)OCCc1ccccc1

C-C: N[C]=O + N[CH]C(=O)OCCc1ccccc1, 2.970
C-H: N[C](C(N)=O)C(=O)OCCc1ccccc1 + hydrogen atom ([H]), 3.063
C-C: N[CH]C(N)=O + O=[C]OCCc1ccccc1, 3.268
C-C: [CH2]OC(=O)C(N)C(N)=O + benzyl radical ([CH2]c1ccccc1), 3.418
C-N: NC(=O)[CH]C(=O)OCCc1ccccc1 + amino radical ([NH2]), 3.423
C-H: NC(=O)C(N)C(=O)OC[CH]c1ccccc1 + hydrogen atom ([H]), 3.901
C-O: NC(=O)C(N)C([O])=O + [CH2]Cc1ccccc1, 3.989
C-H: NC(=O)C(N)C(=O)O[CH]Cc1ccccc1 + hydrogen atom ([H]), 4.288
C-N: amino radical ([NH2]) + NC([C]=O)C(=O)OCCc1ccccc1, 4.395
C-O: NC(=O)C(N)[C]=O + [O]CCc1ccccc1, 4.409
N-H: [NH]C(C(N)=O)C(=O)OCCc1ccccc1 + hydrogen atom ([H]), 4.428
C-C: [CH2]COC(=O)C(N)C(N)=O + phenyl radical ([c]1ccccc1), 4.506
C-H: NC(=O)C(N)C(=O)OCCc1[c]cccc1 + hydrogen atom ([H]), 4.867
C-H: NC(=O)C(N)C(=O)OCCc1c[c]ccc1 + hydrogen atom ([H]), 4.877
C-H: NC(=O)C(N)C(=O)OCCc1cc[c]cc1 + hydrogen atom ([H]), 4.887
N-H: [NH]C(=O)C(N)C(=O)OCCc1ccccc1 + hydrogen atom ([H]), 5.022

## NC(=O)C(N)C(=O)OCCl

C-C: N[C]=O + N[CH]C(=O)OCCl, 2.980
C-H: N[C](C(N)=O)C(=O)OCCl + hydrogen atom ([H]), 3.066
C-C: N[CH]C(N)=O + O=[C]OCCl, 3.295
C-N: NC(=O)[CH]C(=O)OCCl + amino radical ([NH2]), 3.439
C-Cl: [CH2]OC(=O)C(N)C(N)=O + chlorine atom ([Cl]), 3.597
C-O: NC(=O)C(N)C([O])=O + [CH2]Cl, 3.790
C-O: NC(=O)C(N)[C]=O + [O]CCl, 4.229
C-H: NC(=O)C(N)C(=O)O[CH]Cl + hydrogen atom ([H]), 4.302
N-H: [NH]C(C(N)=O)C(=O)OCCl + hydrogen atom ([H]), 4.431
C-N: amino radical ([NH2]) + NC([C]=O)C(=O)OCCl, 4.478
N-H: [NH]C(=O)C(N)C(=O)OCCl + hydrogen atom ([H]), 5.034